**Geometry of O=C(O)/C=C(\O)CCl, C4H5ClO3 (computed, isolated molecules, Å, at the energy minimum)**

13
O=C(O)/C=C(\O)CCl
C -0.023 -1.416 -1.575
O 1.563 0.027 -0.697
O 1.060 1.601 1.293
H 0.120 -0.998 -2.568
H -1.556 -0.242 0.451
H 1.719 0.712 -0.005
C -0.545 0.115 0.380
Cl -1.676 -2.039 -1.479
C 0.301 -0.370 -0.555
H -0.562 2.203 2.730
C -0.071 1.129 1.295
O -0.990 1.534 2.181
H 0.659 -2.253 -1.450

Rotational constants (GHz): 3.260, 0.923, 0.723